## Reaction enthalpies from bond strengths, computed (gas phase, 298.15 K, bond dissociation enthalpies in kJ/mol, from a machine-learned potential, ±2 kJ/mol)

ClC1CCCC1Cl + hydrogen peroxide (OO) → water (O) + OC1CC(Cl)C(Cl)C1; broken H-C in ClC1CCCC1Cl 407.2, O-O in hydrogen peroxide (OO) 209.5; formed H-O in water (O) 496.4, C-O in OC1CC(Cl)C(Cl)C1 389.1; ΔH 616.7 - 885.5 = -268.8 kJ/mol